**Computed conformers (gas phase, atoms numbered as in the SMILES, hydrogens last, ±0.4 kJ/mol)**

OCCCSSCc1ccccc1

| conformer | shape | energy above the lowest (kJ/mol) |
| --- | --- | --- |
| 1 | H14-O1-C2-C3 83°; O1-C2-C3-C4 -55°; C2-C3-C4-S5 -64°; C3-C4-S5-S6 85°; C4-S5-S6-C7 89° | 0.00 |
| 2 | H14-O1-C2-C3 -78°; O1-C2-C3-C4 68°; C2-C3-C4-S5 75°; C3-C4-S5-S6 179°; C4-S5-S6-C7 94° | 3.10 |
| 3 | H14-O1-C2-C3 -56°; O1-C2-C3-C4 71°; C2-C3-C4-S5 -79°; C3-C4-S5-S6 177°; C4-S5-S6-C7 -92° | 5.08 |
| 4 | H14-O1-C2-C3 62°; O1-C2-C3-C4 177°; C2-C3-C4-S5 68°; C3-C4-S5-S6 80°; C4-S5-S6-C7 -109° | 6.56 |
| 5 | H14-O1-C2-C3 -90°; O1-C2-C3-C4 56°; C2-C3-C4-S5 62°; C3-C4-S5-S6 -86°; C4-S5-S6-C7 -84° | 7.61 |

OCCSSCC1CCC1

| conformer | shape | energy above the lowest (kJ/mol) |
| --- | --- | --- |
| 1 | H11-O1-C2-C3 -43°; O1-C2-C3-S4 56°; C2-C3-S4-S5 64°; C3-S4-S5-C6 -94°; S4-S5-C6-C7 -66° | 0.00 |
| 2 | H11-O1-C2-C3 -57°; O1-C2-C3-S4 61°; C2-C3-S4-S5 70°; C3-S4-S5-C6 86°; S4-S5-C6-C7 68° | 0.61 |
| 3 | H11-O1-C2-C3 57°; O1-C2-C3-S4 -61°; C2-C3-S4-S5 -68°; C3-S4-S5-C6 -87°; S4-S5-C6-C7 -78° | 0.94 |
| 4 | H11-O1-C2-C3 -44°; O1-C2-C3-S4 57°; C2-C3-S4-S5 64°; C3-S4-S5-C6 -94°; S4-S5-C6-C7 175° | 2.49 |
| 5 | H11-O1-C2-C3 -57°; O1-C2-C3-S4 60°; C2-C3-S4-S5 68°; C3-S4-S5-C6 87°; S4-S5-C6-C7 88° | 2.63 |

OCCSSCc1ccc(Cl)cc1

| conformer | shape | energy above the lowest (kJ/mol) |
| --- | --- | --- |
| 1 | H14-O1-C2-C3 -56°; O1-C2-C3-S4 60°; C2-C3-S4-S5 63°; C3-S4-S5-C6 89°; S4-S5-C6-C7 -60° | 0.00 |
| 2 | H14-O1-C2-C3 -56°; O1-C2-C3-S4 80°; C2-C3-S4-S5 -61°; C3-S4-S5-C6 -88°; S4-S5-C6-C7 57° | 4.86 |
| 3 | H14-O1-C2-C3 53°; O1-C2-C3-S4 -67°; C2-C3-S4-S5 144°; C3-S4-S5-C6 89°; S4-S5-C6-C7 -56° | 7.04 |
| 4 | H14-O1-C2-C3 -42°; O1-C2-C3-S4 57°; C2-C3-S4-S5 63°; C3-S4-S5-C6 -94°; S4-S5-C6-C7 177° | 7.93 |
| 5 | H14-O1-C2-C3 -59°; O1-C2-C3-S4 61°; C2-C3-S4-S5 70°; C3-S4-S5-C6 87°; S4-S5-C6-C7 -180° | 8.47 |

OCCSSCc1ccco1

| conformer | shape | energy above the lowest (kJ/mol) |
| --- | --- | --- |
| 1 | H12-O1-C2-C3 44°; O1-C2-C3-S4 -55°; C2-C3-S4-S5 -64°; C3-S4-S5-C6 91°; S4-S5-C6-C7 48° | 0.00 |
| 2 | H12-O1-C2-C3 -57°; O1-C2-C3-S4 87°; C2-C3-S4-S5 -57°; C3-S4-S5-C6 -88°; S4-S5-C6-C7 60° | 0.77 |
| 3 | H12-O1-C2-C3 -55°; O1-C2-C3-S4 60°; C2-C3-S4-S5 64°; C3-S4-S5-C6 87°; S4-S5-C6-C7 -63° | 1.20 |
| 4 | H12-O1-C2-C3 -77°; O1-C2-C3-S4 64°; C2-C3-S4-S5 -109°; C3-S4-S5-C6 85°; S4-S5-C6-C7 55° | 2.41 |
| 5 | H12-O1-C2-C3 -57°; O1-C2-C3-S4 60°; C2-C3-S4-S5 70°; C3-S4-S5-C6 88°; S4-S5-C6-C7 67° | 4.36 |